**Reaction enthalpies from bond strengths, computed (isolated molecules, 298.15 K, bond dissociation enthalpies in kJ/mol, ±2 kJ/mol)**

CC(=O)NC1COC1=O + Br -> CBr + O=CNC1COC1=O
Broken: C-C in CC(=O)NC1COC1=O 377.9, Br-H in Br 364.7
Formed: C-Br in CBr 293.5, C-H in O=CNC1COC1=O 399.8
ΔH = 742.6 - 693.3 = 49.3 kJ/mol